# Isomers, computed (gas phase, 298.15 K, ±1.1 kJ/mol)

## C5H5F3O2

isomer	relative enthalpy (kJ/mol)
FC(F)(F)O/C=C\[C@H]1CO1	0.0
FC(F)(F)O/C=C/[C@H]1CO1	1.0

## C14H18O2

isomer	relative enthalpy (kJ/mol)
O=C(O)[C@H]1CCCC[C@@H]1Cc1ccccc1	0.0
O=C(O)[C@H]1CCCC[C@H]1Cc1ccccc1	4.4

## C14H16BBrO2

isomer	relative enthalpy (kJ/mol)
OB(O)c1ccccc1C#C[C@H]1CCC[C@H](Br)C1	0.0
OB(O)c1ccccc1C#C[C@H]1CCC[C@@H](Br)C1	0.4

## C15H18N4O3S

isomer	relative enthalpy (kJ/mol)
NS(=O)(=O)[C@H]1CC[C@@H](NC(=O)Nc2cnc3ccccc3c2)C1	0.0
NS(=O)(=O)[C@H]1CC[C@H](NC(=O)Nc2cnc3ccccc3c2)C1	18.0